**Bond dissociation enthalpies, calculated (isolated molecules, 298.15 K, ±0.02 eV)**

N#Cc1ccc2nc(Br)[nH]c2c1

| bond | radicals formed | bond dissociation enthalpy (eV) |
| --- | --- | --- |
| C-C | [C]#N + Brc1nc2cc[c]cc2[nH]1 | 5.819 |
| C-Br | N#Cc1ccc2n[c][nH]c2c1 + [Br] (bromine atom) | 3.619 |
| C-H | N#Cc1[c]cc2nc(Br)[nH]c2c1 + [H] (hydrogen atom) | 4.986 |
| C-H | N#Cc1c[c]c2nc(Br)[nH]c2c1 + [H] (hydrogen atom) | 5.010 |
| N-H | N#Cc1ccc2c(c1)[N]C(Br)=N2 + [H] (hydrogen atom) | 4.379 |
| C-H | N#Cc1[c]c2[nH]c(Br)nc2cc1 + [H] (hydrogen atom) | 5.011 |

N#Cc1ccc2nc(C(=O)O)[nH]c2c1

| bond | radicals formed | bond dissociation enthalpy (eV) |
| --- | --- | --- |
| C-C | [C]#N + O=C(O)c1nc2cc[c]cc2[nH]1 | 5.778 |
| C-C | N#Cc1ccc2n[c][nH]c2c1 + O=[C]O | 4.787 |
| C-O | N#Cc1ccc2nc([C]=O)[nH]c2c1 + [OH] (hydroxyl radical) | 4.898 |
| C-H | N#Cc1[c]cc2nc(C(=O)O)[nH]c2c1 + [H] (hydrogen atom) | 4.994 |
| C-H | N#Cc1c[c]c2nc(C(=O)O)[nH]c2c1 + [H] (hydrogen atom) | 5.012 |
| O-H | N#Cc1ccc2nc(C([O])=O)[nH]c2c1 + [H] (hydrogen atom) | 4.962 |
| N-H | N#Cc1ccc2c(c1)[N]C(C(=O)O)=N2 + [H] (hydrogen atom) | 4.702 |
| C-H | N#Cc1[c]c2[nH]c(C(=O)O)nc2cc1 + [H] (hydrogen atom) | 5.028 |

N#Cc1ccc2nc(C(N)=O)[nH]c2c1

| bond | radicals formed | bond dissociation enthalpy (eV) |
| --- | --- | --- |
| C-C | [C]#N + NC(=O)c1nc2cc[c]cc2[nH]1 | 5.812 |
| C-C | N#Cc1ccc2n[c][nH]c2c1 + N[C]=O | 4.774 |
| C-N | N#Cc1ccc2nc([C]=O)[nH]c2c1 + [NH2] (amino radical) | 4.658 |
| C-H | N#Cc1[c]cc2nc(C(N)=O)[nH]c2c1 + [H] (hydrogen atom) | 4.986 |
| C-H | N#Cc1c[c]c2nc(C(N)=O)[nH]c2c1 + [H] (hydrogen atom) | 5.000 |
| N-H | N#Cc1ccc2nc(C([NH])=O)[nH]c2c1 + [H] (hydrogen atom) | 5.080 |
| N-H | N#Cc1ccc2c(c1)[N]C(C(N)=O)=N2 + [H] (hydrogen atom) | 4.734 |
| C-H | N#Cc1[c]c2[nH]c(C(N)=O)nc2cc1 + [H] (hydrogen atom) | 5.016 |

N#Cc1ccc2nc(C=O)[nH]c2c1

| bond | radicals formed | bond dissociation enthalpy (eV) |
| --- | --- | --- |
| C-C | [C]#N + O=Cc1nc2cc[c]cc2[nH]1 | 5.790 |
| C-C | N#Cc1ccc2n[c][nH]c2c1 + [CH]=O (formyl radical) | 4.477 |
| C-H | N#Cc1[c]cc2nc(C=O)[nH]c2c1 + [H] (hydrogen atom) | 4.990 |
| C-H | N#Cc1c[c]c2nc(C=O)[nH]c2c1 + [H] (hydrogen atom) | 5.010 |
| C-H | N#Cc1ccc2nc([C]=O)[nH]c2c1 + [H] (hydrogen atom) | 4.120 |
| N-H | N#Cc1ccc2c(c1)[N]C(C=O)=N2 + [H] (hydrogen atom) | 4.659 |
| C-H | N#Cc1[c]c2[nH]c(C=O)nc2cc1 + [H] (hydrogen atom) | 5.018 |

N#Cc1ccc2nc(CO)[nH]c2c1

| bond | radicals formed | bond dissociation enthalpy (eV) |
| --- | --- | --- |
| C-C | [C]#N + OCc1nc2cc[c]cc2[nH]1 | 5.860 |
| C-C | N#Cc1ccc2n[c][nH]c2c1 + [CH2]O | 4.629 |
| C-O | [CH2]c1nc2ccc(C#N)cc2[nH]1 + [OH] (hydroxyl radical) | 3.588 |
| C-H | N#Cc1[c]cc2nc(CO)[nH]c2c1 + [H] (hydrogen atom) | 4.976 |
| C-H | N#Cc1c[c]c2nc(CO)[nH]c2c1 + [H] (hydrogen atom) | 4.990 |
| C-H | N#Cc1ccc2nc([CH]O)[nH]c2c1 + [H] (hydrogen atom) | 3.639 |
| O-H | N#Cc1ccc2nc(C[O])[nH]c2c1 + [H] (hydrogen atom) | 4.575 |
| N-H | N#Cc1ccc2c(c1)[N]C(CO)=N2 + [H] (hydrogen atom) | 4.548 |
| C-H | N#Cc1[c]c2[nH]c(CO)nc2cc1 + [H] (hydrogen atom) | 4.994 |

N#Cc1ccc2nc(Cc3ccccc3)[nH]c2c1

| bond | radicals formed | bond dissociation enthalpy (eV) |
| --- | --- | --- |
| C-C | [C]#N + [c]1ccc2nc(Cc3ccccc3)[nH]c2c1 | 5.865 |
| C-C | N#Cc1ccc2n[c][nH]c2c1 + [CH2]c1ccccc1 (benzyl radical) | 4.295 |
| C-C | [CH2]c1nc2ccc(C#N)cc2[nH]1 + [c]1ccccc1 (phenyl radical) | 4.019 |
| C-H | N#Cc1[c]cc2nc(Cc3ccccc3)[nH]c2c1 + [H] (hydrogen atom) | 4.976 |
| C-H | N#Cc1c[c]c2nc(Cc3ccccc3)[nH]c2c1 + [H] (hydrogen atom) | 4.990 |
| C-H | N#Cc1ccc2nc([CH]c3ccccc3)[nH]c2c1 + [H] (hydrogen atom) | 3.619 |
| C-H | N#Cc1ccc2nc(Cc3[c]cccc3)[nH]c2c1 + [H] (hydrogen atom) | 4.885 |
| C-H | N#Cc1ccc2nc(Cc3c[c]ccc3)[nH]c2c1 + [H] (hydrogen atom) | 4.896 |
| C-H | N#Cc1ccc2nc(Cc3cc[c]cc3)[nH]c2c1 + [H] (hydrogen atom) | 4.908 |
| N-H | N#Cc1ccc2c(c1)[N]C(Cc1ccccc1)=N2 + [H] (hydrogen atom) | 4.429 |
| C-H | N#Cc1[c]c2[nH]c(Cc3ccccc3)nc2cc1 + [H] (hydrogen atom) | 4.992 |

N#Cc1ccc2nc(Cl)[nH]c2c1

| bond | radicals formed | bond dissociation enthalpy (eV) |
| --- | --- | --- |
| C-C | [C]#N + Clc1nc2cc[c]cc2[nH]1 | 5.819 |
| C-Cl | N#Cc1ccc2n[c][nH]c2c1 + [Cl] (chlorine atom) | 4.279 |
| C-H | N#Cc1[c]cc2nc(Cl)[nH]c2c1 + [H] (hydrogen atom) | 4.986 |
| C-H | N#Cc1c[c]c2nc(Cl)[nH]c2c1 + [H] (hydrogen atom) | 5.010 |
| N-H | N#Cc1ccc2c(c1)[N]C(Cl)=N2 + [H] (hydrogen atom) | 4.361 |
| C-H | N#Cc1[c]c2[nH]c(Cl)nc2cc1 + [H] (hydrogen atom) | 5.011 |

N#Cc1ccc2nc(F)[nH]c2c1

| bond | radicals formed | bond dissociation enthalpy (eV) |
| --- | --- | --- |
| C-C | [C]#N + Fc1nc2cc[c]cc2[nH]1 | 5.823 |
| C-F | N#Cc1ccc2n[c][nH]c2c1 + [F] (fluorine atom) | 5.637 |
| C-H | N#Cc1[c]cc2nc(F)[nH]c2c1 + [H] (hydrogen atom) | 4.986 |
| C-H | N#Cc1c[c]c2nc(F)[nH]c2c1 + [H] (hydrogen atom) | 5.010 |
| N-H | N#Cc1ccc2c(c1)[N]C(F)=N2 + [H] (hydrogen atom) | 4.280 |
| C-H | N#Cc1[c]c2[nH]c(F)nc2cc1 + [H] (hydrogen atom) | 5.013 |